A distorted molecule: computed positions (pm), displacements from the relaxed shape (pm), forces (nN, ±0.014) and work on the way back, half of force times distance (zJ); atoms in the order of the SMILES, hydrogens last

O=CC[C@@H](CCO)c1ccccc1

Positions:
O1 -51.1 235.9 287.3
C2 -92.6 127.6 285.5
C3 -116.4 16.3 186.5
C4 -7.8 58.0 65.2
C5 137.2 42.1 123.0
C6 221.0 80.6 8.2
O7 189.2 231.5 -15.4
C8 -49.3 -34.2 -59.1
C9 -69.6 29.8 -190.4
C10 -95.4 -50.6 -279.4
C11 -98.7 -195.4 -279.8
C12 -62.4 -246.1 -156.4
C13 -48.0 -172.4 -39.2
H14 -165.6 100.3 376.0
H15 -211.9 3.4 144.7
H16 -91.9 -73.2 228.4
H17 -37.2 155.6 49.6
H18 155.2 96.8 194.5
H19 158.7 -81.6 122.4
H20 326.8 67.0 45.5
H21 219.8 47.7 -98.6
H22 191.7 277.6 83.7
H23 -67.0 121.9 -195.6
H24 -112.1 -14.9 -382.8
H25 -124.5 -244.9 -372.8
H26 -70.0 -358.8 -156.7
H27 -26.9 -217.1 50.7

Displacements:
O1 -6.8 9.7 1.1
C2 14.3 4.7 -4.9
C3 -8.8 -2.2 4.3
C4 6.4 8.4 -0.5
C5 4.8 7.8 15.4
C6 -7.8 -14.0 1.0
O7 -14.9 -1.2 -0.5
C8 -3.8 0.5 -3.6
C9 0.2 4.4 -11.6
C10 1.6 0.9 12.3
C11 1.5 -5.3 2.8
C12 13.2 5.2 3.6
C13 0.4 1.8 8.5
H14 5.1 -0.2 -1.8
H15 -0.6 -6.1 -3.6
H16 -7.9 4.4 -0.7
H17 -7.5 1.4 11.0
H18 7.7 13.9 -9.8
H19 2.6 -9.9 1.8
H20 -4.9 -11.7 4.9
H21 2.3 0.7 -8.4
H22 -5.7 1.7 13.1
H23 -0.7 -11.4 -9.2
H24 3.3 -11.9 3.7
H25 -3.1 5.1 -2.9
H26 7.7 0.3 -4.7
H27 2.2 6.2 3.8

Forces:
O1 4.374 5.063 -2.055
C2 -10.612 -6.739 5.144
C3 7.060 5.841 -5.126
C4 -4.348 -7.376 2.742
C5 -6.149 -15.398 -17.387
C6 4.470 6.047 -0.877
O7 1.742 -0.190 6.298
C8 2.995 3.367 2.893
C9 2.707 -7.901 16.478
C10 -4.036 -10.422 -17.331
C11 1.337 4.581 3.090
C12 -2.782 -6.487 -2.367
C13 -0.132 4.185 -5.335
H14 2.249 0.332 -0.771
H15 -2.438 1.096 -0.187
H16 1.453 -3.906 2.212
H17 0.095 3.357 -1.168
H18 3.080 7.836 12.477
H19 -0.983 5.108 1.872
H20 -0.962 0.917 -1.276
H21 -1.273 -0.901 2.152
H22 -0.114 -2.879 -6.251
H23 0.578 14.071 -1.028
H24 -0.156 0.458 0.821
H25 0.398 -0.528 0.837
H26 0.837 1.822 1.050
H27 0.613 -1.354 3.094

Work:
O1 -9
C2 104
C3 49
C4 46
C5 209
C6 60
O7 14
C8 10
C9 113
C10 115
C11 7
C12 39
C13 19
H14 -6
H15 2
H16 15
H17 4
H18 -5
H19 25
H20 6
H21 11
H22 43
H23 76
H24 1
H25 3
H26 -1
H27 -2

Sum of the work: 948 zJ. Energy above the relaxed shape: 948 zJ